Proton affinities (computed, gas phase, 298.15 K, machine-learned potential, ±0.5 kcal/mol):

**COc1ccc(CC(NC(C)=O)(OC)OC)cc1**

ion formed: atom; proton affinity (kcal/mol)
- COc1ccc(CC(NC(C)=[OH+])(OC)OC)cc1: O; 221.3
- COC(Cc1ccc([OH+]C)cc1)(NC(C)=O)OC: O; 196.9

**COC(=N)CCN**

- COC(=[NH2+])CCN: N; 235.0
- COC(=N)CC[NH3+]: N; 232.4

**C=C(COC=CB(O)O)C(=O)O**

- C=C(COC=CB(O)[OH2+])C(=O)O: O; 208.7
- C=C(COC=CB(O)O)C(O)=[OH+]: O; 208.3
- C=C(C[OH+]C=CB(O)O)C(=O)O: O; 201.2